Proton affinities, computed (gas phase, 298.15 K, from a machine-learned potential, ±0.5 kcal/mol):

CCCOC(=N)CSC

{"ion_formed": "CCCOC(=[NH2+])CSC", "atom": "N", "proton_affinity_kcal_per_mol": 227.8}
{"ion_formed": "CCCOC(=N)C[SH+]C", "atom": "S", "proton_affinity_kcal_per_mol": 200.2}
{"ion_formed": "CCC[OH+]C(=N)CSC", "atom": "O", "proton_affinity_kcal_per_mol": 186.2}

CC(N)CCC(=O)O

{"ion_formed": "CC([NH3+])CCC(=O)O", "atom": "N", "proton_affinity_kcal_per_mol": 231.4}

C#CC1(C#N)CCCN1

{"ion_formed": "C#CC1(C#N)CCC[NH2+]1", "atom": "N", "proton_affinity_kcal_per_mol": 211.7}
{"ion_formed": "C#CC1(C#[NH+])CCCN1", "atom": "N", "proton_affinity_kcal_per_mol": 194.0}

NC=CC=C[N+](=O)[O-]

{"ion_formed": "[NH3+]C=CC=C[N+](=O)[O-]", "atom": "N", "proton_affinity_kcal_per_mol": 201.2}